Computed conformers (gas phase, atoms numbered as in the SMILES, hydrogens last, ±0.4 kJ/mol):

**CC(=O)O[C@H]1C[C@H]1Cc1ccccc1**

| conformer | shape | energy above the lowest (kJ/mol) |
| --- | --- | --- |
| 1 | C1-C2-O4-C5 178°; C2-O4-C5-C6 -156°; C6-C7-C8-C9 -87°; C7-C8-C9-C10 86° | 0.00 |
| 2 | C1-C2-O4-C5 179°; C2-O4-C5-C6 -170°; C6-C7-C8-C9 142°; C7-C8-C9-C10 51° | 0.16 |
| 3 | C1-C2-O4-C5 -178°; C2-O4-C5-C6 89°; C6-C7-C8-C9 162°; C7-C8-C9-C10 -75° | 0.41 |
| 4 | C1-C2-O4-C5 -179°; C2-O4-C5-C6 92°; C6-C7-C8-C9 160°; C7-C8-C9-C10 -86° | 0.67 |

**CC(=O)O[C@H]1C[C@@H]1Cc1ccccc1**

| conformer | shape | energy above the lowest (kJ/mol) |
| --- | --- | --- |
| 1 | C1-C2-O4-C5 -179°; C2-O4-C5-C6 -157°; C6-C7-C8-C9 -40°; C7-C8-C9-C10 -85° | 0.00 |
| 2 | C1-C2-O4-C5 178°; C2-O4-C5-C6 -174°; C6-C7-C8-C9 -166°; C7-C8-C9-C10 -121° | 0.72 |
| 3 | C1-C2-O4-C5 178°; C2-O4-C5-C6 -155°; C6-C7-C8-C9 85°; C7-C8-C9-C10 88° | 3.04 |
| 4 | C1-C2-O4-C5 179°; C2-O4-C5-C6 95°; C6-C7-C8-C9 -153°; C7-C8-C9-C10 -88° | 4.55 |

**CCO[C@H]1CC[C@H]2[C@H]1CCC[C@](N)(C(F)F)[C@H]2C#N**

| conformer | shape | energy above the lowest (kJ/mol) |
| --- | --- | --- |
| 1 | C1-C2-O3-C4 85°; C2-O3-C4-C5 86°; C11-C12-N13-H38 57°; C11-C12-C14-F15 -69° | 0.00 |
| 2 | C1-C2-O3-C4 179°; C2-O3-C4-C5 79°; C11-C12-N13-H38 -171°; C11-C12-C14-F15 -60° | 0.68 |
| 3 | C1-C2-O3-C4 82°; C2-O3-C4-C5 85°; C11-C12-N13-H38 -51°; C11-C12-C14-F15 56° | 3.85 |
| 4 | C1-C2-O3-C4 85°; C2-O3-C4-C5 86°; C11-C12-N13-H38 -173°; C11-C12-C14-F15 179° | 8.59 |

**CCO[C@H]1CC[C@H]2[C@@H]1CCC[C@@](N)(C(F)F)[C@H]2C#N**

| conformer | shape | energy above the lowest (kJ/mol) |
| --- | --- | --- |
| 1 | C1-C2-O3-C4 -102°; C2-O3-C4-C5 70°; C11-C12-N13-H38 171°; C11-C12-C14-F15 -177° | 0.00 |
| 2 | C1-C2-O3-C4 175°; C2-O3-C4-C5 73°; C11-C12-N13-H38 166°; C11-C12-C14-F15 65° | 2.17 |
| 3 | C1-C2-O3-C4 176°; C2-O3-C4-C5 71°; C11-C12-N13-H38 60°; C11-C12-C14-F15 -61° | 2.51 |
| 4 | C1-C2-O3-C4 -98°; C2-O3-C4-C5 73°; C11-C12-N13-H38 -59°; C11-C12-C14-F15 66° | 6.95 |
| 5 | C1-C2-O3-C4 82°; C2-O3-C4-C5 84°; C11-C12-N13-H38 166°; C11-C12-C14-F15 65° | 7.00 |

**CCO[C@H]1CC[C@@H]2[C@H]1CCC[C@@](N)(C(F)F)[C@@H]2C#N**

| conformer | shape | energy above the lowest (kJ/mol) |
| --- | --- | --- |
| 1 | C1-C2-O3-C4 -178°; C2-O3-C4-C5 165°; C11-C12-N13-H38 -61°; C11-C12-C14-F15 -176° | 0.00 |
| 2 | C1-C2-O3-C4 179°; C2-O3-C4-C5 168°; C11-C12-N13-H38 -61°; C11-C12-C14-F15 63° | 3.72 |
| 3 | C1-C2-O3-C4 74°; C2-O3-C4-C5 149°; C11-C12-N13-H38 178°; C11-C12-C14-F15 55° | 8.50 |
| 4 | C1-C2-O3-C4 -177°; C2-O3-C4-C5 171°; C11-C12-N13-H38 60°; C11-C12-C14-F15 54° | 9.18 |
| 5 | C1-C2-O3-C4 -179°; C2-O3-C4-C5 168°; C11-C12-N13-H38 -179°; C11-C12-C14-F15 -54° | 12.38 |

**Nc1ccc(N[C@H](Cl)C(=O)O)cc1**

| conformer | shape | energy above the lowest (kJ/mol) |
| --- | --- | --- |
| 1 | H14-N1-C2-C3 -155°; C4-C5-N6-C7 175°; C5-N6-C7-Cl8 -67°; N6-C7-C9-O10 25°; C7-C9-O11-H20 -177° | 0.00 |
| 2 | H14-N1-C2-C3 29°; C4-C5-N6-C7 175°; C5-N6-C7-Cl8 -69°; N6-C7-C9-O10 -140°; C7-C9-O11-H20 179° | 6.04 |
| 3 | H14-N1-C2-C3 -156°; C4-C5-N6-C7 -175°; C5-N6-C7-Cl8 -71°; N6-C7-C9-O10 -3°; C7-C9-O11-H20 -17° | 12.20 |
| 4 | H14-N1-C2-C3 28°; C4-C5-N6-C7 -5°; C5-N6-C7-Cl8 -70°; N6-C7-C9-O10 -94°; C7-C9-O11-H20 19° | 21.30 |